Computed conformers (gas phase, atoms numbered as in the SMILES, hydrogens last, machine-learned potential, ±0.4 kJ/mol)

**COC(C[N+](=O)[O-])(OC)c1ccc(F)cc1**

conformer: shape | ΔE (kJ/mol)
1: C1-O2-C3-C4 178°; O2-C3-C4-N5 178°; C3-C4-N5-O6 -97°; O2-C3-O8-C9 58°; O2-C3-C10-C11 -40° | 0.00
2: C1-O2-C3-C4 175°; O2-C3-C4-N5 75°; C3-C4-N5-O6 99°; O2-C3-O8-C9 58°; O2-C3-C10-C11 -36° | 9.38
3: C1-O2-C3-C4 62°; O2-C3-C4-N5 -104°; C3-C4-N5-O6 -96°; O2-C3-O8-C9 -58°; O2-C3-C10-C11 170° | 11.52
4: C1-O2-C3-C4 -48°; O2-C3-C4-N5 -65°; C3-C4-N5-O6 -105°; O2-C3-O8-C9 -59°; O2-C3-C10-C11 -177° | 22.41

**CP(C)c1nccc(-c2cccs2)n1**

1: C1-P2-C4-N5 41°; C7-C8-C9-C10 0° | 0.00
2: C1-P2-C4-N5 -143°; C7-C8-C9-C10 -179° | 3.07

**OB(O)CC[C@H](Cl)c1ccc(F)cc1**

1: H15-O1-B2-O3 -179°; O1-B2-O3-H16 -1°; O1-B2-C4-C5 -166°; B2-C4-C5-C6 61°; C4-C5-C6-Cl7 -180° | 0.00
2: H15-O1-B2-O3 -2°; O1-B2-O3-H16 175°; O1-B2-C4-C5 -53°; B2-C4-C5-C6 -83°; C4-C5-C6-Cl7 179° | 2.15
3: H15-O1-B2-O3 180°; O1-B2-O3-H16 2°; O1-B2-C4-C5 -153°; B2-C4-C5-C6 78°; C4-C5-C6-Cl7 66° | 3.58
4: H15-O1-B2-O3 -2°; O1-B2-O3-H16 178°; O1-B2-C4-C5 -142°; B2-C4-C5-C6 78°; C4-C5-C6-Cl7 -60° | 7.54
5: H15-O1-B2-O3 4°; O1-B2-O3-H16 -2°; O1-B2-C4-C5 43°; B2-C4-C5-C6 81°; C4-C5-C6-Cl7 -58° | 14.13

**C=C[C@H](SC)S/C=C\Br**

1: C1-C2-C3-S4 7°; C2-C3-S4-C5 175°; C2-C3-S6-C7 64°; C3-S6-C7-C8 180° | 0.00
2: C1-C2-C3-S4 -113°; C2-C3-S4-C5 180°; C2-C3-S6-C7 70°; C3-S6-C7-C8 -168° | 2.30
3: C1-C2-C3-S4 -114°; C2-C3-S4-C5 70°; C2-C3-S6-C7 -174°; C3-S6-C7-C8 172° | 2.41
4: C1-C2-C3-S4 -123°; C2-C3-S4-C5 171°; C2-C3-S6-C7 -69°; C3-S6-C7-C8 -174° | 2.41
5: C1-C2-C3-S4 -9°; C2-C3-S4-C5 -70°; C2-C3-S6-C7 -170°; C3-S6-C7-C8 178° | 3.49

**C[Si](C)(CCl)c1ncoc1C(=O)CC(F)F**

1: C1-Si2-C4-Cl5 -64°; C1-Si2-C6-N7 -7°; O9-C10-C11-O12 -177°; C10-C11-C13-C14 -165°; C11-C13-C14-F15 -171° | 0.00
2: C1-Si2-C4-Cl5 -63°; C1-Si2-C6-N7 -118°; O9-C10-C11-O12 -179°; C10-C11-C13-C14 165°; C11-C13-C14-F15 -72° | 0.26
3: C1-Si2-C4-Cl5 62°; C1-Si2-C6-N7 -1°; O9-C10-C11-O12 177°; C10-C11-C13-C14 -162°; C11-C13-C14-F15 71° | 1.26
4: C1-Si2-C4-Cl5 67°; C1-Si2-C6-N7 10°; O9-C10-C11-O12 175°; C10-C11-C13-C14 -95°; C11-C13-C14-F15 -177° | 3.31

**C=CCC/C(=N/CCN)OC**

1: C1-C2-C3-C4 -117°; C2-C3-C4-C5 -178°; C3-C4-C5-N6 1°; C5-N6-C7-C8 -179°; N6-C7-C8-N9 62° | 0.00
2: C1-C2-C3-C4 -127°; C2-C3-C4-C5 60°; C3-C4-C5-N6 -108°; C5-N6-C7-C8 -103°; N6-C7-C8-N9 64° | 2.56
3: C1-C2-C3-C4 115°; C2-C3-C4-C5 -76°; C3-C4-C5-N6 -14°; C5-N6-C7-C8 180°; N6-C7-C8-N9 -59° | 4.09
4: C1-C2-C3-C4 -116°; C2-C3-C4-C5 -178°; C3-C4-C5-N6 -98°; C5-N6-C7-C8 174°; N6-C7-C8-N9 -59° | 4.72
5: C1-C2-C3-C4 -118°; C2-C3-C4-C5 -73°; C3-C4-C5-N6 -10°; C5-N6-C7-C8 -100°; N6-C7-C8-N9 -61° | 5.39